## Computed isomers (isolated molecules, 298.15 K)

### C10H17BBrF3O3 (±1.2 kJ/mol)

isomer: relative enthalpy (kJ/mol)
CCO[C@]1(B(O)O)C[C@H](CBr)C[C@@H](C(F)(F)F)C1: 24
CCO[C@]1(B(O)O)C[C@@H](CBr)C[C@H](C(F)(F)F)C1: 15
CCO[C@]1(B(O)O)C[C@H](CBr)C[C@H](C(F)(F)F)C1: 5
CCO[C@]1(B(O)O)C[C@@H](CBr)C[C@@H](C(F)(F)F)C1: 0

### C5H12O4Si (±0.8 kJ/mol)

COC(=O)C[C@H](O)[C@@H](O)[SiH3]: 0
COC(=O)C[C@H](O)[C@H](O)[SiH3]: 0

### C11H6F3N (±3 kJ/mol)

N#Cc1ccc([C@H]2C=C2C(F)(F)F)cc1: 141
N#CCC#Cc1ccc(C(F)(F)F)cc1: 52
C#Cc1ccc2c(C(F)(F)F)c[nH]c2c1: 3
C#Cc1c[nH]c2cc(C(F)(F)F)ccc12: 0

### C8H14O3 (±0.9 kJ/mol)

CC(C)C(=O)/C=C/[C@H](O)CO: 3
CC(C)C(=O)/C=C\[C@H](O)CO: 0

### C9H13NO (±2 kJ/mol)

C#C[C@H]1CCC(=O)[C@H](CN)C1: 105
CC(C)N(O)c1ccccc1: 99
C/C(=C\c1ccco1)N(C)C: 93
COc1cncc(C(C)C)c1: 0

### C11H19FN2OS2 (±1.1 kJ/mol)

CS[C@H](O[C@H](C)CC(C)(C)C)c1nnc(F)s1: 2
CS[C@H](O[C@@H](C)CC(C)(C)C)c1nnc(F)s1: 0